**Electron affinities of radicals (computed, gas phase, 298.15 K, machine-learned potential, ±1.9 kJ/mol)**

radical,anion,electron affinity (kJ/mol)
[NH]CCC(F)C1CC1,[NH-]CCC(F)C1CC1,104.7